# Geometry (computed, isolated molecules, Å, at the energy minimum)

18
C4H6BN3O4
O 1.716 1.790 2.892
H 0.791 1.862 3.136
H -3.121 -0.492 -0.474
C 0.013 -1.466 -2.537
O -3.426 0.490 1.282
C -2.747 0.040 0.408
B 1.875 1.130 1.725
H 0.586 -0.626 -2.919
O 3.122 0.939 1.236
O -0.985 -0.997 -1.615
C 0.633 0.582 0.929
N -0.599 0.741 1.356
C -0.494 -0.360 -0.568
H 3.099 0.459 0.405
N 0.746 -0.104 -0.274
N -1.345 0.130 0.386
H -0.539 -1.953 -3.331
H 0.677 -2.166 -2.038
SMILES: COc1nc(B(O)O)nn1C=O